Calculated positions (nm), relaxed molecules. Atoms in the order of the SMILES, hydrogens last

CC(=O)C[C@@H]1C=C[C@H](C(F)(F)F)C=C1:

25
CC(=O)C[C@@H]1C=C[C@H](C(F)(F)F)C=C1
C -0.3489 -0.1212 0.0624
C -0.2597 -0.0525 -0.0376
O -0.3017 0.0313 -0.1143
C -0.1143 -0.0947 -0.0370
C -0.0227 -0.0029 -0.1188
C 0.1119 -0.0667 -0.1337
C 0.2225 -0.0216 -0.0747
C 0.2237 0.1008 0.0121
C 0.2526 0.0624 0.1562
F 0.3692 -0.0027 0.1668
F 0.2605 0.1704 0.2349
F 0.1581 -0.0171 0.2074
C 0.0959 0.1793 0.0038
C -0.0138 0.1327 -0.0558
H -0.3218 -0.0882 0.1627
H -0.3342 -0.2291 0.0591
H -0.4528 -0.0966 0.0428
H -0.1109 -0.1967 -0.0768
H -0.0787 -0.1015 0.0662
H -0.0688 0.0078 -0.2174
H 0.1174 -0.1560 -0.1949
H 0.3165 -0.0736 -0.0878
H 0.3078 0.1649 -0.0158
H 0.0957 0.2775 0.0492
H -0.1031 0.1938 -0.0592

Bonds of each atom but hydrogen, with their lengths:
C1: C2 0.1506, H15 0.1090, H16 0.1089, H17 0.1086
C2: C1 0.1506, O3 0.1211, C4 0.1514
O3: C2 0.1211
C4: C2 0.1514, C5 0.1533, H18 0.1095, H19 0.1094
C5: C4 0.1533, C6 0.1497, C14 0.1498, H20 0.1094
C6: C5 0.1497, C7 0.1332, H21 0.1084
C7: C6 0.1332, C8 0.1501, H22 0.1082
C8: C7 0.1501, C9 0.1519, C13 0.1502, H23 0.1094
C9: C8 0.1519, F10 0.1340, F11 0.1339, F12 0.1337
F10: C9 0.1340
F11: C9 0.1339
F12: C9 0.1337
C13: C8 0.1502, C14 0.1333, H24 0.1082
C14: C5 0.1498, C13 0.1333, H25 0.1083

Double bonds: C2=O3, C6=C7, C13=C14

COc1ccc(CN(C)/C=C/C(C)=O)cc1:

33
COc1ccc(CN(C)/C=C/C(C)=O)cc1
C -0.4027 -0.2010 -0.3271
O -0.3629 -0.1852 -0.1923
C -0.2319 -0.1574 -0.1696
C -0.1362 -0.1425 -0.2693
C -0.0042 -0.1140 -0.2333
C 0.0338 -0.1008 -0.1007
C 0.1762 -0.0687 -0.0629
N 0.1888 0.0564 0.0101
C 0.1489 0.1768 -0.0592
C 0.1886 0.0549 0.1452
C 0.1638 0.1589 0.2286
C 0.1736 0.1371 0.3730
C 0.1415 0.2563 0.4600
O 0.2050 0.0299 0.4226
C -0.0643 -0.1156 -0.0018
C -0.1954 -0.1435 -0.0354
H -0.3876 -0.1089 -0.3837
H -0.5085 -0.2249 -0.3244
H -0.3482 -0.2823 -0.3751
H -0.1618 -0.1523 -0.3736
H 0.0700 -0.1025 -0.3114
H 0.2181 -0.1473 0.0000
H 0.2371 -0.0630 -0.1534
H 0.1669 0.1640 -0.1656
H 0.2082 0.2608 -0.0234
H 0.0430 0.1994 -0.0440
H 0.2129 -0.0405 0.1906
H 0.1355 0.2566 0.1925
H 0.0409 0.2924 0.4384
H 0.2106 0.3378 0.4381
H 0.1493 0.2287 0.5646
H -0.0376 -0.1045 0.1026
H -0.2715 -0.1554 0.0404

Bonds of each atom but hydrogen, with their lengths:
C1: O2 0.1414, H17 0.1092, H18 0.1085, H19 0.1090
O2: C1 0.1414, C3 0.1358
C3: O2 0.1358, C4 0.1390, C16 0.1398
C4: C3 0.1390, C5 0.1398, H20 0.1078
C5: C4 0.1398, C6 0.1386, H21 0.1083
C6: C5 0.1386, C7 0.1508, C15 0.1401
C7: C6 0.1508, N8 0.1454, H22 0.1090, H23 0.1092
N8: C7 0.1454, C9 0.1445, C10 0.1351
C9: N8 0.1445, H24 0.1087, H25 0.1089, H26 0.1093
C10: N8 0.1351, C11 0.1356, H27 0.1084
C11: C10 0.1356, C12 0.1464, H28 0.1079
C12: C11 0.1464, C13 0.1510, O14 0.1222
C13: C12 0.1510, H29 0.1090, H30 0.1091, H31 0.1085
O14: C12 0.1222
C15: C6 0.1401, C16 0.1382, H32 0.1083
C16: C3 0.1398, C15 0.1382, H33 0.1081

Double bonds: C10=C11, C12=O14
Aromatic bonds: C3:C4, C3:C16, C4:C5, C5:C6, C6:C15, C15:C16

CC[C@H](Cl)CCc1ccc(C(F)(F)F)cc1:

30
CC[C@H](Cl)CCc1ccc(C(F)(F)F)cc1
C 0.2037 -0.2778 -0.2135
C 0.2166 -0.1264 -0.2122
C 0.0881 -0.0536 -0.1776
Cl -0.0380 -0.0901 -0.3017
C 0.1072 0.0966 -0.1687
C -0.0173 0.1746 -0.1256
C -0.0688 0.1307 0.0087
C -0.1803 0.0479 0.0192
C -0.2253 0.0039 0.1434
C -0.1582 0.0429 0.2584
C -0.2035 -0.0024 0.3938
F -0.2364 0.1013 0.4722
F -0.1068 -0.0694 0.4582
F -0.3100 -0.0826 0.3879
C -0.0465 0.1257 0.2498
C -0.0026 0.1690 0.1257
H 0.2999 -0.3243 -0.2340
H 0.1685 -0.3146 -0.1171
H 0.1333 -0.3103 -0.2897
H 0.2524 -0.0902 -0.3088
H 0.2906 -0.0964 -0.1375
H 0.0467 -0.0925 -0.0845
H 0.1876 0.1145 -0.0966
H 0.1416 0.1335 -0.2655
H -0.0953 0.1621 -0.2006
H 0.0079 0.2807 -0.1222
H -0.2321 0.0170 -0.0706
H -0.3118 -0.0602 0.1503
H 0.0050 0.1563 0.3398
H 0.0838 0.2339 0.1193

Bonds of each atom but hydrogen, with their lengths:
C1: C2 0.1520, H17 0.1088, H18 0.1090, H19 0.1087
C2: C1 0.1520, C3 0.1517, H20 0.1092, H21 0.1093
C3: C2 0.1517, Cl4 0.1806, C5 0.1517, H22 0.1091
Cl4: C3 0.1806
C5: C3 0.1517, C6 0.1531, H23 0.1095, H24 0.1092
C6: C5 0.1531, C7 0.1504, H25 0.1089, H26 0.1091
C7: C6 0.1504, C8 0.1393, C16 0.1398
C8: C7 0.1393, C9 0.1392, H27 0.1082
C9: C8 0.1392, C10 0.1387, H28 0.1079
C10: C9 0.1387, C11 0.1498, C15 0.1393
C11: C10 0.1498, F12 0.1341, F13 0.1341, F14 0.1335
F12: C11 0.1341
F13: C11 0.1341
F14: C11 0.1335
C15: C10 0.1393, C16 0.1386, H29 0.1081
C16: C7 0.1398, C15 0.1386, H30 0.1082

Aromatic bonds: C7:C8, C7:C16, C8:C9, C9:C10, C10:C15, C15:C16

O=C1OC[C@H](c2ccccc2)[C@@H]1CO:

26
O=C1OC[C@H](c2ccccc2)[C@@H]1CO
O 0.1578 0.2447 0.1629
C 0.1629 0.1663 0.0721
O 0.1699 0.2053 -0.0568
C 0.1712 0.0897 -0.1430
C 0.1144 -0.0261 -0.0602
C -0.0352 -0.0415 -0.0722
C -0.0909 -0.1693 -0.0718
C -0.2286 -0.1873 -0.0793
C -0.3127 -0.0770 -0.0873
C -0.2583 0.0510 -0.0877
C -0.1206 0.0688 -0.0804
C 0.1605 0.0151 0.0806
C 0.0789 -0.0325 0.2000
O 0.1402 0.0048 0.3213
H 0.2744 0.0708 -0.1728
H 0.1116 0.1138 -0.2303
H 0.1614 -0.1197 -0.0899
H -0.0258 -0.2556 -0.0655
H -0.2698 -0.2871 -0.0792
H -0.4198 -0.0904 -0.0932
H -0.3230 0.1374 -0.0939
H -0.0801 0.1691 -0.0809
H 0.2641 -0.0168 0.0957
H 0.0727 -0.1413 0.1995
H -0.0230 0.0067 0.1930
H 0.1485 0.1008 0.3191

Bonds of each atom but hydrogen, with their lengths:
O1: C2 0.1201
C2: O1 0.1201, O3 0.1349, C12 0.1515
O3: C2 0.1349, C4 0.1442
C4: O3 0.1442, C5 0.1533, H15 0.1091, H16 0.1084
C5: C4 0.1533, C6 0.1509, C12 0.1538, H17 0.1089
C6: C5 0.1509, C7 0.1394, C11 0.1397
C7: C6 0.1394, C8 0.1391, H18 0.1083
C8: C7 0.1391, C9 0.1389, H19 0.1080
C9: C8 0.1389, C10 0.1391, H20 0.1081
C10: C9 0.1391, C11 0.1390, H21 0.1081
C11: C6 0.1397, C10 0.1390, H22 0.1082
C12: C2 0.1515, C5 0.1538, C13 0.1523, H23 0.1094
C13: C12 0.1523, O14 0.1409, H24 0.1090, H25 0.1094
O14: C13 0.1409, H26 0.0964

Double bond: O1=C2
Aromatic bonds: C6:C7, C6:C11, C7:C8, C8:C9, C9:C10, C10:C11

C=C[C@H](S/C=C/C(=O)OC)C1CC1:

27
C=C[C@H](S/C=C/C(=O)OC)C1CC1
C -0.1483 -0.2145 0.0041
C -0.0657 -0.1661 0.0968
C -0.0759 -0.0274 0.1510
S 0.0740 0.0685 0.1058
C 0.0542 0.0765 -0.0659
C 0.1366 0.1419 -0.1490
C 0.1071 0.1409 -0.2929
O 0.0127 0.0871 -0.3458
O 0.2007 0.2094 -0.3615
C 0.1791 0.2128 -0.5028
C -0.0878 -0.0176 0.3013
C -0.0082 -0.1069 0.3922
C -0.1569 -0.1253 0.3797
H -0.2295 -0.1550 -0.0356
H -0.1366 -0.3148 -0.0345
H 0.0160 -0.2269 0.1336
H -0.1609 0.0232 0.1051
H -0.0308 0.0239 -0.1078
H 0.2241 0.1956 -0.1153
H 0.0843 0.2609 -0.5255
H 0.1781 0.1120 -0.5433
H 0.2616 0.2699 -0.5436
H -0.1024 0.0837 0.3363
H 0.0553 -0.1816 0.3473
H 0.0304 -0.0636 0.4830
H -0.2193 -0.0951 0.4624
H -0.1918 -0.2116 0.3248

Bonds of each atom but hydrogen, with their lengths:
C1: C2 0.1333, H14 0.1082, H15 0.1081
C2: C1 0.1333, C3 0.1493, H16 0.1083
C3: C2 0.1493, S4 0.1836, C11 0.1511, H17 0.1091
S4: C3 0.1836, C5 0.1730
C5: S4 0.1730, C6 0.1341, H18 0.1084
C6: C5 0.1341, C7 0.1469, H19 0.1081
C7: C6 0.1469, O8 0.1208, O9 0.1348
O8: C7 0.1208
O9: C7 0.1348, C10 0.1430
C10: O9 0.1430, H20 0.1087, H21 0.1086, H22 0.1083
C11: C3 0.1511, C12 0.1502, C13 0.1501, H23 0.1082
C12: C11 0.1502, C13 0.1504, H24 0.1078, H25 0.1077
C13: C11 0.1501, C12 0.1504, H26 0.1079, H27 0.1081

Double bonds: C1=C2, C5=C6, C7=O8

N#CCOCCCl:

13
N#CCOCCCl
N 0.0317 0.3245 -0.0103
C 0.0314 0.2244 -0.0681
C 0.0310 0.0944 -0.1383
O -0.0434 -0.0024 -0.0700
C 0.0137 -0.0376 0.0547
C -0.0650 -0.1520 0.1122
Cl -0.0433 -0.3007 0.0168
H -0.0151 0.1074 -0.2359
H 0.1348 0.0629 -0.1524
H 0.0085 0.0473 0.1239
H 0.1186 -0.0659 0.0417
H -0.1712 -0.1289 0.1124
H -0.0317 -0.1733 0.2133

Bonds of each atom but hydrogen, with their lengths:
N1: C2 0.1156
C2: N1 0.1156, C3 0.1477
C3: C2 0.1477, O4 0.1399, H8 0.1087, H9 0.1094
O4: C3 0.1399, C5 0.1416
C5: O4 0.1416, C6 0.1503, H10 0.1097, H11 0.1094
C6: C5 0.1503, Cl7 0.1780, H12 0.1087, H13 0.1086
Cl7: C6 0.1780

Triple bond: N1#C2

O=C(Cc1cccs1)C[C@H](O)c1cccs1:

28
O=C(Cc1cccs1)C[C@H](O)c1cccs1
O 0.2189 -0.0072 0.1417
C 0.1106 0.0410 0.1688
C 0.0854 0.1892 0.1505
C 0.0100 0.2083 0.0219
C 0.0495 0.1706 -0.1035
C -0.0469 0.2018 -0.2031
C -0.1582 0.2616 -0.1514
S -0.1460 0.2799 0.0183
C -0.0042 -0.0434 0.2192
C -0.0071 -0.1839 0.1578
O 0.1102 -0.2557 0.1879
C -0.0321 -0.1778 0.0091
C 0.0500 -0.2196 -0.0916
C -0.0056 -0.1976 -0.2209
C -0.1290 -0.1396 -0.2155
S -0.1780 -0.1112 -0.0539
H 0.0275 0.2277 0.2346
H 0.1815 0.2401 0.1471
H 0.1438 0.1216 -0.1231
H -0.0341 0.1805 -0.3081
H -0.2459 0.2957 -0.2034
H -0.0986 0.0083 0.2005
H 0.0077 -0.0526 0.3276
H -0.0888 -0.2390 0.2047
H 0.1837 -0.1961 0.1681
H 0.1457 -0.2658 -0.0731
H 0.0436 -0.2240 -0.3132
H -0.1936 -0.1121 -0.2971

Bonds of each atom but hydrogen, with their lengths:
O1: C2 0.1216
C2: O1 0.1216, C3 0.1514, C9 0.1511
C3: C2 0.1514, C4 0.1503, H17 0.1091, H18 0.1088
C4: C3 0.1503, C5 0.1368, S8 0.1717
C5: C4 0.1368, C6 0.1421, H19 0.1081
C6: C5 0.1421, C7 0.1365, H20 0.1079
C7: C6 0.1365, S8 0.1711, H21 0.1075
S8: C4 0.1717, C7 0.1711
C9: C2 0.1511, C10 0.1534, H22 0.1092, H23 0.1094
C10: C9 0.1534, O11 0.1408, C12 0.1509, H24 0.1091
O11: C10 0.1408, H25 0.0967
C12: C10 0.1509, C13 0.1365, S16 0.1723
C13: C12 0.1365, C14 0.1425, H26 0.1079
C14: C13 0.1425, C15 0.1365, H27 0.1079
C15: C14 0.1365, S16 0.1712, H28 0.1076
S16: C12 0.1723, C15 0.1712

Double bond: O1=C2
Aromatic bonds: C4:C5, C4:S8, C5:C6, C6:C7, C7:S8, C12:C13, C12:S16, C13:C14, C14:C15, C15:S16